**Acidities of CC(=O)CCC(=O)C(=O)CCF (calculated, isolated molecules, 298.15 K, ±0.5 kcal/mol)**

{"ion_formed": "CC(=O)C[CH-]C(=O)C(=O)CCF", "atom": "C", "deprotonation_enthalpy_kcal_per_mol": 340.8}
{"ion_formed": "CC(=O)CCC(=O)C(=O)[CH-]CF", "atom": "C", "deprotonation_enthalpy_kcal_per_mol": 343.4}
{"ion_formed": "CC(=O)[CH-]CC(=O)C(=O)CCF", "atom": "C", "deprotonation_enthalpy_kcal_per_mol": 345.4}
{"ion_formed": "[CH2-]C(=O)CCC(=O)C(=O)CCF", "atom": "C", "deprotonation_enthalpy_kcal_per_mol": 346.0}